# Bond lengths and angles (calculated, gas phase, atoms numbered as in the SMILES, hydrogens last)

## N=C(Cc1ccc(N)cc1)OCCO

{"bond": "N1=C2", "length_angstrom": 1.271}
{"bond": "C2-C3", "length_angstrom": 1.511}
{"bond": "C3-C4", "length_angstrom": 1.500}
{"bond": "C4:C5", "length_angstrom": 1.393}
{"bond": "C5:C6", "length_angstrom": 1.389}
{"bond": "C6:C7", "length_angstrom": 1.396}
{"bond": "C7-N8", "length_angstrom": 1.395}
{"bond": "C7:C9", "length_angstrom": 1.397}
{"bond": "C9:C10", "length_angstrom": 1.387}
{"bond": "C2-O11", "length_angstrom": 1.338}
{"bond": "O11-C12", "length_angstrom": 1.440}
{"bond": "C12-C13", "length_angstrom": 1.523}
{"bond": "C13-O14", "length_angstrom": 1.406}
{"bond": "C10:C4", "length_angstrom": 1.395}
{"bond": "N1-H15", "length_angstrom": 1.015}
{"bond": "C3-H16", "length_angstrom": 1.091}
{"bond": "C3-H17", "length_angstrom": 1.091}
{"bond": "C5-H18", "length_angstrom": 1.083}
{"bond": "C6-H19", "length_angstrom": 1.082}
{"bond": "N8-H20", "length_angstrom": 1.006}
{"bond": "N8-H21", "length_angstrom": 1.006}
{"bond": "C9-H22", "length_angstrom": 1.082}
{"bond": "C10-H23", "length_angstrom": 1.083}
{"bond": "C12-H24", "length_angstrom": 1.087}
{"bond": "C12-H25", "length_angstrom": 1.090}
{"bond": "C13-H26", "length_angstrom": 1.097}
{"bond": "C13-H27", "length_angstrom": 1.090}
{"bond": "O14-H28", "length_angstrom": 0.971}

{"angle": "N1-C2-C3", "value_degrees": 127.6}
{"angle": "N1-C2-O11", "value_degrees": 122.4}
{"angle": "C3-C2-O11", "value_degrees": 109.9}
{"angle": "C2-C3-C4", "value_degrees": 114.0}
{"angle": "C3-C4-C5", "value_degrees": 121.3}
{"angle": "C3-C4-C10", "value_degrees": 120.8}
{"angle": "C5-C4-C10", "value_degrees": 117.9}
{"angle": "C4-C5-C6", "value_degrees": 121.3}
{"angle": "C5-C6-C7", "value_degrees": 120.4}
{"angle": "C6-C7-N8", "value_degrees": 120.7}
{"angle": "C6-C7-C9", "value_degrees": 118.6}
{"angle": "N8-C7-C9", "value_degrees": 120.6}
{"angle": "C7-C9-C10", "value_degrees": 120.4}
{"angle": "C9-C10-C4", "value_degrees": 121.3}

## OB(O)c1ncc(CO/C=N/c2cc3ccccc3cn2)s1

{"bond": "O1-B2", "length_angstrom": 1.356}
{"bond": "B2-O3", "length_angstrom": 1.355}
{"bond": "B2-C4", "length_angstrom": 1.564}
{"bond": "C4:N5", "length_angstrom": 1.319}
{"bond": "N5:C6", "length_angstrom": 1.363}
{"bond": "C6:C7", "length_angstrom": 1.370}
{"bond": "C7-C8", "length_angstrom": 1.491}
{"bond": "C8-O9", "length_angstrom": 1.439}
{"bond": "O9-C10", "length_angstrom": 1.335}
{"bond": "C10=N11", "length_angstrom": 1.270}
{"bond": "N11-C12", "length_angstrom": 1.405}
{"bond": "C12:C13", "length_angstrom": 1.374}
{"bond": "C13:C14", "length_angstrom": 1.411}
{"bond": "C14:C15", "length_angstrom": 1.417}
{"bond": "C15:C16", "length_angstrom": 1.371}
{"bond": "C16:C17", "length_angstrom": 1.415}
{"bond": "C17:C18", "length_angstrom": 1.371}
{"bond": "C18:C19", "length_angstrom": 1.414}
{"bond": "C19:C20", "length_angstrom": 1.417}
{"bond": "C20:N21", "length_angstrom": 1.310}
{"bond": "C7:S22", "length_angstrom": 1.715}
{"bond": "S22:C4", "length_angstrom": 1.718}
{"bond": "N21:C12", "length_angstrom": 1.362}
{"bond": "C19:C14", "length_angstrom": 1.414}
{"bond": "O1-H23", "length_angstrom": 0.959}
{"bond": "O3-H24", "length_angstrom": 0.963}
{"bond": "C6-H25", "length_angstrom": 1.080}
{"bond": "C8-H26", "length_angstrom": 1.088}
{"bond": "C8-H27", "length_angstrom": 1.087}
{"bond": "C10-H28", "length_angstrom": 1.084}
{"bond": "C13-H29", "length_angstrom": 1.081}
{"bond": "C15-H30", "length_angstrom": 1.082}
{"bond": "C16-H31", "length_angstrom": 1.081}
{"bond": "C17-H32", "length_angstrom": 1.080}
{"bond": "C18-H33", "length_angstrom": 1.082}
{"bond": "C20-H34", "length_angstrom": 1.085}

{"angle": "O1-B2-O3", "value_degrees": 121.6}
{"angle": "O1-B2-C4", "value_degrees": 119.6}
{"angle": "O3-B2-C4", "value_degrees": 118.8}
{"angle": "B2-C4-N5", "value_degrees": 120.3}
{"angle": "B2-C4-S22", "value_degrees": 125.4}
{"angle": "N5-C4-S22", "value_degrees": 114.3}
{"angle": "C4-N5-C6", "value_degrees": 110.5}
{"angle": "N5-C6-C7", "value_degrees": 116.2}
{"angle": "C6-C7-C8", "value_degrees": 125.5}
{"angle": "C6-C7-S22", "value_degrees": 109.0}
{"angle": "C8-C7-S22", "value_degrees": 125.5}
{"angle": "C7-C8-O9", "value_degrees": 113.0}
{"angle": "C8-O9-C10", "value_degrees": 115.8}
{"angle": "O9-C10-N11", "value_degrees": 122.2}

## OB(O)c1ncc(CO/C=N\c2cc3ccccc3cn2)s1

{"bond": "O1-B2", "length_angstrom": 1.354}
{"bond": "B2-O3", "length_angstrom": 1.355}
{"bond": "B2-C4", "length_angstrom": 1.565}
{"bond": "C4:N5", "length_angstrom": 1.316}
{"bond": "N5:C6", "length_angstrom": 1.364}
{"bond": "C6:C7", "length_angstrom": 1.369}
{"bond": "C7-C8", "length_angstrom": 1.492}
{"bond": "C8-O9", "length_angstrom": 1.431}
{"bond": "O9-C10", "length_angstrom": 1.348}
{"bond": "C10=N11", "length_angstrom": 1.261}
{"bond": "N11-C12", "length_angstrom": 1.410}
{"bond": "C12:C13", "length_angstrom": 1.374}
{"bond": "C13:C14", "length_angstrom": 1.410}
{"bond": "C14:C15", "length_angstrom": 1.418}
{"bond": "C15:C16", "length_angstrom": 1.371}
{"bond": "C16:C17", "length_angstrom": 1.415}
{"bond": "C17:C18", "length_angstrom": 1.370}
{"bond": "C18:C19", "length_angstrom": 1.415}
{"bond": "C19:C20", "length_angstrom": 1.415}
{"bond": "C20:N21", "length_angstrom": 1.312}
{"bond": "C7:S22", "length_angstrom": 1.714}
{"bond": "S22:C4", "length_angstrom": 1.722}
{"bond": "N21:C12", "length_angstrom": 1.358}
{"bond": "C19:C14", "length_angstrom": 1.414}
{"bond": "O1-H23", "length_angstrom": 0.963}
{"bond": "O3-H24", "length_angstrom": 0.959}
{"bond": "C6-H25", "length_angstrom": 1.080}
{"bond": "C8-H26", "length_angstrom": 1.087}
{"bond": "C8-H27", "length_angstrom": 1.091}
{"bond": "C10-H28", "length_angstrom": 1.087}
{"bond": "C13-H29", "length_angstrom": 1.081}
{"bond": "C15-H30", "length_angstrom": 1.082}
{"bond": "C16-H31", "length_angstrom": 1.081}
{"bond": "C17-H32", "length_angstrom": 1.080}
{"bond": "C18-H33", "length_angstrom": 1.082}
{"bond": "C20-H34", "length_angstrom": 1.085}

{"angle": "O1-B2-O3", "value_degrees": 121.9}
{"angle": "O1-B2-C4", "value_degrees": 118.9}
{"angle": "O3-B2-C4", "value_degrees": 119.1}
{"angle": "B2-C4-N5", "value_degrees": 121.1}
{"angle": "B2-C4-S22", "value_degrees": 125.1}
{"angle": "N5-C4-S22", "value_degrees": 113.8}
{"angle": "C4-N5-C6", "value_degrees": 111.1}
{"angle": "N5-C6-C7", "value_degrees": 115.9}
{"angle": "C6-C7-C8", "value_degrees": 127.1}
{"angle": "C6-C7-S22", "value_degrees": 109.1}
{"angle": "C8-C7-S22", "value_degrees": 123.7}
{"angle": "C7-C8-O9", "value_degrees": 112.3}
{"angle": "C8-O9-C10", "value_degrees": 115.5}
{"angle": "O9-C10-N11", "value_degrees": 124.5}

## O=C(Nc1nccc2c1CCC2)c1ccc2c(c1)OCCC2

{"bond": "O1=C2", "length_angstrom": 1.216}
{"bond": "C2-N3", "length_angstrom": 1.376}
{"bond": "N3-C4", "length_angstrom": 1.405}
{"bond": "C4:N5", "length_angstrom": 1.334}
{"bond": "N5:C6", "length_angstrom": 1.335}
{"bond": "C6:C7", "length_angstrom": 1.389}
{"bond": "C7:C8", "length_angstrom": 1.386}
{"bond": "C8:C9", "length_angstrom": 1.392}
{"bond": "C9-C10", "length_angstrom": 1.504}
{"bond": "C10-C11", "length_angstrom": 1.539}
{"bond": "C11-C12", "length_angstrom": 1.538}
{"bond": "C2-C13", "length_angstrom": 1.494}
{"bond": "C13:C14", "length_angstrom": 1.396}
{"bond": "C14:C15", "length_angstrom": 1.383}
{"bond": "C15:C16", "length_angstrom": 1.397}
{"bond": "C16:C17", "length_angstrom": 1.396}
{"bond": "C17:C18", "length_angstrom": 1.394}
{"bond": "C17-O19", "length_angstrom": 1.363}
{"bond": "O19-C20", "length_angstrom": 1.426}
{"bond": "C20-C21", "length_angstrom": 1.513}
{"bond": "C21-C22", "length_angstrom": 1.522}
{"bond": "C9:C4", "length_angstrom": 1.392}
{"bond": "C18:C13", "length_angstrom": 1.389}
{"bond": "C12-C8", "length_angstrom": 1.505}
{"bond": "C22-C16", "length_angstrom": 1.506}
{"bond": "N3-H23", "length_angstrom": 1.008}
{"bond": "C6-H24", "length_angstrom": 1.082}
{"bond": "C7-H25", "length_angstrom": 1.081}
{"bond": "C10-H26", "length_angstrom": 1.090}
{"bond": "C10-H27", "length_angstrom": 1.090}
{"bond": "C11-H28", "length_angstrom": 1.091}
{"bond": "C11-H29", "length_angstrom": 1.088}
{"bond": "C12-H30", "length_angstrom": 1.089}
{"bond": "C12-H31", "length_angstrom": 1.093}
{"bond": "C14-H32", "length_angstrom": 1.080}
{"bond": "C15-H33", "length_angstrom": 1.083}
{"bond": "C18-H34", "length_angstrom": 1.081}
{"bond": "C20-H35", "length_angstrom": 1.095}
{"bond": "C20-H36", "length_angstrom": 1.086}
{"bond": "C21-H37", "length_angstrom": 1.091}
{"bond": "C21-H38", "length_angstrom": 1.090}
{"bond": "C22-H39", "length_angstrom": 1.093}
{"bond": "C22-H40", "length_angstrom": 1.090}

{"angle": "O1-C2-N3", "value_degrees": 123.2}
{"angle": "O1-C2-C13", "value_degrees": 122.0}
{"angle": "N3-C2-C13", "value_degrees": 114.9}
{"angle": "C2-N3-C4", "value_degrees": 124.4}
{"angle": "N3-C4-N5", "value_degrees": 113.9}
{"angle": "N3-C4-C9", "value_degrees": 123.0}
{"angle": "N5-C4-C9", "value_degrees": 123.0}
{"angle": "C4-N5-C6", "value_degrees": 118.1}
{"angle": "N5-C6-C7", "value_degrees": 123.8}
{"angle": "C6-C7-C8", "value_degrees": 117.1}
{"angle": "C7-C8-C9", "value_degrees": 120.2}
{"angle": "C7-C8-C12", "value_degrees": 129.8}
{"angle": "C9-C8-C12", "value_degrees": 110.0}
{"angle": "C8-C9-C10", "value_degrees": 110.7}

## N[C@H]1CCC[C@H]1C[C@]12CCCC[C@@H]1CC2

{"bond": "N1-C2", "length_angstrom": 1.459}
{"bond": "C2-C3", "length_angstrom": 1.528}
{"bond": "C3-C4", "length_angstrom": 1.544}
{"bond": "C4-C5", "length_angstrom": 1.545}
{"bond": "C5-C6", "length_angstrom": 1.533}
{"bond": "C6-C7", "length_angstrom": 1.540}
{"bond": "C7-C8", "length_angstrom": 1.535}
{"bond": "C8-C9", "length_angstrom": 1.520}
{"bond": "C9-C10", "length_angstrom": 1.544}
{"bond": "C10-C11", "length_angstrom": 1.542}
{"bond": "C11-C12", "length_angstrom": 1.542}
{"bond": "C12-C13", "length_angstrom": 1.509}
{"bond": "C13-C14", "length_angstrom": 1.542}
{"bond": "C14-C15", "length_angstrom": 1.560}
{"bond": "C6-C2", "length_angstrom": 1.536}
{"bond": "C13-C8", "length_angstrom": 1.537}
{"bond": "C15-C8", "length_angstrom": 1.555}
{"bond": "N1-H16", "length_angstrom": 1.013}
{"bond": "N1-H17", "length_angstrom": 1.012}
{"bond": "C2-H18", "length_angstrom": 1.099}
{"bond": "C3-H19", "length_angstrom": 1.091}
{"bond": "C3-H20", "length_angstrom": 1.090}
{"bond": "C4-H21", "length_angstrom": 1.089}
{"bond": "C4-H22", "length_angstrom": 1.089}
{"bond": "C5-H23", "length_angstrom": 1.092}
{"bond": "C5-H24", "length_angstrom": 1.089}
{"bond": "C6-H25", "length_angstrom": 1.093}
{"bond": "C7-H26", "length_angstrom": 1.093}
{"bond": "C7-H27", "length_angstrom": 1.089}
{"bond": "C9-H28", "length_angstrom": 1.094}
{"bond": "C9-H29", "length_angstrom": 1.094}
{"bond": "C10-H30", "length_angstrom": 1.092}
{"bond": "C10-H31", "length_angstrom": 1.090}
{"bond": "C11-H32", "length_angstrom": 1.094}
{"bond": "C11-H33", "length_angstrom": 1.091}
{"bond": "C12-H34", "length_angstrom": 1.092}
{"bond": "C12-H35", "length_angstrom": 1.092}
{"bond": "C13-H36", "length_angstrom": 1.098}
{"bond": "C14-H37", "length_angstrom": 1.088}
{"bond": "C14-H38", "length_angstrom": 1.088}
{"bond": "C15-H39", "length_angstrom": 1.089}
{"bond": "C15-H40", "length_angstrom": 1.091}

{"angle": "N1-C2-C3", "value_degrees": 112.0}
{"angle": "N1-C2-C6", "value_degrees": 114.2}
{"angle": "C3-C2-C6", "value_degrees": 103.1}
{"angle": "C2-C3-C4", "value_degrees": 104.9}
{"angle": "C3-C4-C5", "value_degrees": 105.3}
{"angle": "C4-C5-C6", "value_degrees": 104.4}
{"angle": "C5-C6-C7", "value_degrees": 112.3}
{"angle": "C5-C6-C2", "value_degrees": 100.2}
{"angle": "C7-C6-C2", "value_degrees": 113.0}
{"angle": "C6-C7-C8", "value_degrees": 112.2}
{"angle": "C7-C8-C9", "value_degrees": 111.0}
{"angle": "C7-C8-C13", "value_degrees": 113.6}
{"angle": "C7-C8-C15", "value_degrees": 109.2}
{"angle": "C9-C8-C13", "value_degrees": 108.6}